# Electron affinities of radicals (computed, isolated molecules, 298.15 K, ±0.4 kcal/mol)

| radical | anion | electron affinity (kcal/mol) |
| --- | --- | --- |
| [CH2]C(=O)CC=[N+]=[N-] | [CH2-]C(=O)CC=[N+]=[N-] | 50.3 |
| CC(=O)[CH]C=[N+]=[N-] | CC(=O)[CH-]C=[N+]=[N-] | 35.9 |